# Computed geometry (gas phase, Å, at the energy minimum)

37
C12H17N3O4S
H 2.532 -0.654 -2.108
C 5.091 -1.924 -0.155
H 2.943 -1.877 0.000
N -0.793 0.015 0.189
C 3.498 -1.120 -1.932
H 3.641 2.321 1.326
H -5.140 -1.195 -0.030
C 2.702 1.848 1.098
O 1.445 3.633 1.967
H 5.245 -2.020 0.917
N 0.304 1.866 1.108
H -5.160 1.061 -1.091
C -3.132 -0.557 -0.134
H 3.508 -2.092 -2.424
H -4.599 1.775 0.429
C 0.377 0.676 0.543
H -4.077 0.122 2.188
H 5.891 -1.312 -0.569
S -2.637 -2.251 -0.592
H 4.280 -0.501 -2.371
H 0.511 3.843 2.086
C 2.628 0.596 0.491
C -5.157 0.950 -0.006
H -2.151 -0.350 -2.110
C 3.748 -1.298 -0.449
O -4.601 -0.586 1.797
C 1.483 2.429 1.384
C -2.994 -0.792 -1.596
H -0.644 -0.870 -0.275
H 5.142 -2.914 -0.606
O -2.414 1.138 1.365
H -3.913 -0.844 -2.165
H -6.185 0.991 0.347
C -4.550 -0.387 0.403
N 1.477 -0.006 0.209
C -2.084 0.290 0.563
O 3.781 -0.005 0.200

Structure: CC(C)Oc1cc(O)nc(NC(=O)[C@@]2([C@H](C)O)CS2)n1

20
C7H11NO
H 2.603 -0.674 -2.858
C -1.013 0.822 2.442
H -1.100 1.843 2.810
C 1.274 -0.043 -1.167
C 1.884 -0.937 -2.103
H -1.038 1.500 -0.952
H -0.348 0.267 3.100
N 0.490 -2.098 -0.832
H -2.401 1.184 0.131
H -1.998 0.359 2.470
O -0.394 -0.554 0.637
H -0.030 -2.848 -0.419
H 1.439 1.016 -1.081
H 1.585 -3.130 -2.356
C 1.387 -2.190 -1.876
C 0.426 -0.808 -0.403
C -0.485 0.824 1.026
H 0.524 1.244 1.008
C -1.389 1.583 0.075
H -1.416 2.638 0.348

Structure: CC(C)Oc1ccc[nH]1

49
C17H25ClN4OS
H 2.567 0.717 3.546
C -1.736 0.357 -1.341
H -3.390 2.544 -0.541
H -5.321 -0.608 -0.015
N 3.568 -3.379 -2.527
H -0.507 0.772 2.656
C 2.228 -1.761 -1.595
C 0.640 -0.004 -1.241
H -5.144 2.449 -0.723
H 1.937 -2.007 3.172
C 1.931 0.300 1.524
N 2.548 -3.518 -3.293
H 3.725 1.229 2.321
C 2.607 -0.311 0.266
H -4.345 1.611 0.615
H -6.216 0.164 -1.330
C -4.254 1.891 -0.434
H -4.066 0.896 -2.342
C -0.229 1.778 -2.572
H 2.037 2.293 0.705
C -0.015 -0.147 2.962
H -0.079 2.614 -3.240
H -0.788 -0.894 3.135
H 4.280 -2.208 -0.932
C 3.444 -2.413 -1.578
H 3.215 -1.150 0.585
H -2.354 2.024 -2.568
H 1.871 1.319 -2.405
H 1.145 2.184 2.214
C 0.864 1.062 -2.111
O -2.946 -0.090 -0.919
H 1.885 -2.427 1.446
H 0.398 1.627 0.711
C -5.276 -0.316 -1.063
C 1.332 1.684 1.265
Cl 3.889 0.838 -0.395
H -5.152 -1.210 -1.669
H -0.794 -1.187 -0.180
H 3.585 -0.478 2.734
H 0.496 0.029 3.919
H 0.449 -2.605 2.431
C -0.641 -0.366 -0.863
C 3.023 0.445 2.595
C -4.124 0.640 -1.282
N 0.861 -0.641 1.913
C 1.323 -1.977 2.262
S 1.313 -2.428 -2.873
C -1.528 1.441 -2.192
N 1.745 -0.782 -0.754

Structure: CC(C)Oc1cccc(N(c2cnns2)[C@@H](Cl)C(C)(C)N(C)C)c1

19
C7H8N2O2
H 1.776 1.897 -1.170
H -2.263 -0.366 0.917
O -1.897 -2.395 1.050
N 2.248 -3.553 -0.710
H -0.361 1.091 1.786
C -0.052 1.135 -0.361
O 0.463 -0.210 -0.417
C -1.548 -1.136 0.694
N -0.896 -3.267 0.715
H -1.113 1.095 -0.630
H 0.373 2.944 -1.426
C -0.317 -1.154 0.119
H 1.186 1.770 1.269
H 0.569 1.473 -2.391
C 0.125 1.706 1.031
C 0.044 -2.531 0.164
C 0.713 1.910 -1.406
C 1.253 -3.117 -0.312
H -0.303 2.707 1.079

Structure: CC(C)Oc1conc1C#N

30
C9H14N4O2S
C -0.917 -2.525 0.976
H 2.127 2.709 -0.287
N -4.148 0.047 2.100
H -1.196 2.912 -2.073
H -3.499 -1.753 2.206
C -1.973 -0.481 1.027
H -3.059 1.400 1.129
H 0.941 2.965 1.000
H 4.332 -2.756 -0.725
S 1.486 -2.985 -0.210
H 2.034 -1.357 -1.897
O -0.940 1.355 -0.011
H 0.395 3.677 -1.961
C -3.094 0.362 1.425
C 1.290 2.260 0.247
H 1.643 1.357 0.742
C -0.882 0.058 0.300
N -1.954 -1.778 1.347
H 2.787 -0.966 -0.349
H -0.773 3.870 -0.648
C 0.140 -1.970 0.261
C -0.388 3.176 -1.394
H -0.927 -3.570 1.252
N 0.152 -0.673 -0.072
C 0.174 1.944 -0.725
H 0.513 1.223 -1.468
N 3.802 -2.374 -1.495
C 2.581 -1.767 -1.053
O -4.280 -1.248 2.519
H 3.635 -3.114 -2.162

Structure: CC(C)Oc1nc(SCN)cnc1/C=N\O

25
C7H13N3O2
H -2.135 1.189 -1.423
H 2.894 1.342 2.335
N -0.469 1.370 0.350
H 2.577 -1.585 0.345
C -2.539 -0.402 -2.815
C -2.131 0.100 -1.450
H 4.029 -0.782 2.603
C 3.120 -0.782 2.003
H -1.879 -0.007 -3.584
C -3.001 -0.451 -0.340
H -2.671 -0.084 0.629
H -2.962 -1.540 -0.344
H 3.629 0.904 0.777
N 1.168 -0.142 -0.058
C 0.580 1.625 1.119
O -0.767 -0.344 -1.272
O 3.323 -1.691 0.950
H -4.034 -0.140 -0.492
H 0.662 2.422 1.838
H 2.288 -1.088 2.646
C -0.054 0.285 -0.344
H -3.559 -0.089 -3.033
H -2.496 -1.490 -2.844
C 2.868 0.633 1.508
N 1.559 0.748 0.895

Structure: CC(C)Oc1ncn(CCO)n1